## Deprotonation enthalpies, calculated (isolated molecules, 298.15 K, ±1.8 kJ/mol)

### O=C1CC(=O)NC(=O)N1

ion formed: atom | deprotonation enthalpy (kJ/mol)
O=c1[cH-]c(=O)[nH]c(=O)[nH]1: C | 1361
O=C1CC(=O)NC(=O)[N-]1: N | 1397

### C#CC1CC1=O

C#C[C-]1CC1=O: C | 1469
C#CC1[CH-]C1=O: C | 1490
[C-]#CC1CC1=O: C | 1554

### C#CCC1CC1=O

C#CCC1[CH-]C1=O: C | 1509
C#CC[C-]1CC1=O: C | 1525
[C-]#CCC1CC1=O: C | 1559

### C=C(C)C1CC1=O

C=C(C)[C-]1CC1=O: C | 1484
C=C(C)C1[CH-]C1=O: C | 1510

### C=CCC1CC1=O

C=CCC1[CH-]C1=O: C | 1521
C=CC[C-]1CC1=O: C | 1531